Bond lengths and angles, calculated (isolated molecules, atoms numbered as in the SMILES, hydrogens last):

C(=N\c1ccccn1)/c1nnon1

bond: length (Å)
C1=N2: 1.274
N2-C3: 1.416
C3:C4: 1.392
C4:C5: 1.387
C5:C6: 1.388
C6:C7: 1.392
C7:N8: 1.331
C1-C9: 1.456
C9:N10: 1.386
N10:N11: 1.248
N11:O12: 1.412
O12:N13: 1.345
N8:C3: 1.334
N13:C9: 1.303
C1-H14: 1.088
C4-H15: 1.079
C5-H16: 1.080
C6-H17: 1.080
C7-H18: 1.082

angle: value (degrees)
N2-C1-C9: 119.5
C1-N2-C3: 117.5
N2-C3-C4: 116.3
N2-C3-N8: 120.2
C4-C3-N8: 123.5
C3-C4-C5: 118.4
C4-C5-C6: 118.7
C5-C6-C7: 118.4
C6-C7-N8: 123.5
C7-N8-C3: 117.5
C1-C9-N10: 125.9
C1-C9-N13: 122.9
N10-C9-N13: 111.2
C9-N10-N11: 107.5

C(=N/c1cccnc1)/c1ncncc1/N=N/[C@H]1CCN1

bond: length (Å)
C1=N2: 1.273
N2-C3: 1.407
C3:C4: 1.391
C4:C5: 1.388
C5:C6: 1.388
C6:N7: 1.339
N7:C8: 1.331
C1-C9: 1.492
C9:N10: 1.339
N10:C11: 1.330
C11:N12: 1.335
N12:C13: 1.330
C13:C14: 1.393
C14-N15: 1.423
N15=N16: 1.248
N16-C17: 1.462
C17-C18: 1.539
C18-C19: 1.541
C19-N20: 1.481
C8:C3: 1.396
C14:C9: 1.393
N20-C17: 1.457
C1-H21: 1.086
C4-H22: 1.082
C5-H23: 1.080
C6-H24: 1.081
C8-H25: 1.083
C11-H26: 1.081
C13-H27: 1.082
C17-H28: 1.094
C18-H29: 1.085
C18-H30: 1.087
C19-H31: 1.092
C19-H32: 1.087
N20-H33: 1.012

angle: value (degrees)
N2-C1-C9: 128.7
C1-N2-C3: 120.4
N2-C3-C4: 123.1
N2-C3-C8: 118.5
C4-C3-C8: 118.4
C3-C4-C5: 118.3
C4-C5-C6: 118.9
C5-C6-N7: 123.3
C6-N7-C8: 117.5
N7-C8-C3: 123.5
C1-C9-N10: 114.2
C1-C9-C14: 124.9
N10-C9-C14: 120.9
C9-N10-C11: 116.8

C(=N/c1cccnn1)/[C@]12CCCC[C@H]1CCC2

bond: length (Å)
C1=N2: 1.273
N2-C3: 1.395
C3:C4: 1.403
C4:C5: 1.371
C5:C6: 1.398
C6:N7: 1.326
N7:N8: 1.336
C1-C9: 1.518
C9-C10: 1.538
C10-C11: 1.525
C11-C12: 1.524
C12-C13: 1.523
C13-C14: 1.527
C14-C15: 1.532
C15-C16: 1.548
C16-C17: 1.541
N8:C3: 1.333
C14-C9: 1.548
C17-C9: 1.537
C1-H18: 1.092
C4-H19: 1.080
C5-H20: 1.080
C6-H21: 1.081
C10-H22: 1.096
C10-H23: 1.090
C11-H24: 1.093
C11-H25: 1.091
C12-H26: 1.091
C12-H27: 1.095
C13-H28: 1.092
C13-H29: 1.094
C14-H30: 1.094
C15-H31: 1.091
C15-H32: 1.090
C16-H33: 1.089
C16-H34: 1.090
C17-H35: 1.085
C17-H36: 1.089

angle: value (degrees)
N2-C1-C9: 132.4
C1-N2-C3: 123.7
N2-C3-C4: 118.9
N2-C3-N8: 117.7
C4-C3-N8: 123.2
C3-C4-C5: 116.9
C4-C5-C6: 117.3
C5-C6-N7: 123.4
C6-N7-N8: 119.7
N7-N8-C3: 119.5
C1-C9-C10: 107.4
C1-C9-C14: 106.2
C1-C9-C17: 113.6
C10-C9-C14: 112.7

C(=N/c1cccnn1)/[C@]12CCCC[C@@H]1CCC2

bond: length (Å)
C1=N2: 1.274
N2-C3: 1.396
C3:C4: 1.403
C4:C5: 1.371
C5:C6: 1.398
C6:N7: 1.326
N7:N8: 1.336
C1-C9: 1.519
C9-C10: 1.527
C10-C11: 1.531
C11-C12: 1.530
C12-C13: 1.531
C13-C14: 1.518
C14-C15: 1.530
C15-C16: 1.552
C16-C17: 1.543
N8:C3: 1.332
C14-C9: 1.543
C17-C9: 1.539
C1-H18: 1.089
C4-H19: 1.080
C5-H20: 1.080
C6-H21: 1.081
C10-H22: 1.094
C10-H23: 1.088
C11-H24: 1.091
C11-H25: 1.094
C12-H26: 1.094
C12-H27: 1.091
C13-H28: 1.092
C13-H29: 1.095
C14-H30: 1.097
C15-H31: 1.089
C15-H32: 1.091
C16-H33: 1.088
C16-H34: 1.090
C17-H35: 1.093
C17-H36: 1.087

angle: value (degrees)
N2-C1-C9: 131.2
C1-N2-C3: 123.1
N2-C3-C4: 118.8
N2-C3-N8: 117.8
C4-C3-N8: 123.2
C3-C4-C5: 116.9
C4-C5-C6: 117.3
C5-C6-N7: 123.4
C6-N7-N8: 119.6
N7-N8-C3: 119.5
C1-C9-C10: 113.6
C1-C9-C14: 108.6
C1-C9-C17: 108.3
C10-C9-C14: 107.9

C(=N\c1cccnn1)/[C@]12CCCC[C@H]1CCC2

bond: length (Å)
C1=N2: 1.274
N2-C3: 1.405
C3:C4: 1.400
C4:C5: 1.372
C5:C6: 1.397
C6:N7: 1.327
N7:N8: 1.335
C1-C9: 1.500
C9-C10: 1.535
C10-C11: 1.524
C11-C12: 1.523
C12-C13: 1.522
C13-C14: 1.527
C14-C15: 1.530
C15-C16: 1.544
C16-C17: 1.545
N8:C3: 1.332
C14-C9: 1.551
C17-C9: 1.533
C1-H18: 1.095
C4-H19: 1.080
C5-H20: 1.080
C6-H21: 1.081
C10-H22: 1.093
C10-H23: 1.095
C11-H24: 1.091
C11-H25: 1.093
C12-H26: 1.095
C12-H27: 1.091
C13-H28: 1.094
C13-H29: 1.092
C14-H30: 1.095
C15-H31: 1.090
C15-H32: 1.090
C16-H33: 1.088
C16-H34: 1.089
C17-H35: 1.088
C17-H36: 1.089

angle: value (degrees)
N2-C1-C9: 123.6
C1-N2-C3: 116.9
N2-C3-C4: 118.6
N2-C3-N8: 118.2
C4-C3-N8: 123.2
C3-C4-C5: 116.9
C4-C5-C6: 117.3
C5-C6-N7: 123.5
C6-N7-N8: 119.4
N7-N8-C3: 119.7
C1-C9-C10: 107.8
C1-C9-C14: 106.3
C1-C9-C17: 111.4
C10-C9-C14: 113.0

C(=N/c1cccnn1)/c1ccccc1

bond: length (Å)
C1=N2: 1.275
N2-C3: 1.398
C3:C4: 1.401
C4:C5: 1.372
C5:C6: 1.397
C6:N7: 1.327
N7:N8: 1.334
C1-C9: 1.476
C9:C10: 1.398
C10:C11: 1.387
C11:C12: 1.392
C12:C13: 1.389
C13:C14: 1.389
N8:C3: 1.333
C14:C9: 1.397
C1-H15: 1.089
C4-H16: 1.080
C5-H17: 1.080
C6-H18: 1.081
C10-H19: 1.080
C11-H20: 1.081
C12-H21: 1.081
C13-H22: 1.080
C14-H23: 1.082

angle: value (degrees)
N2-C1-C9: 130.8
C1-N2-C3: 122.0
N2-C3-C4: 119.2
N2-C3-N8: 117.2
C4-C3-N8: 123.4
C3-C4-C5: 116.8
C4-C5-C6: 117.3
C5-C6-N7: 123.4
C6-N7-N8: 119.7
N7-N8-C3: 119.4
C1-C9-C10: 124.2
C1-C9-C14: 116.8
C10-C9-C14: 119.0
C9-C10-C11: 120.2